## Calculated conformers of C[S@](=O)CC(=O)/C=C(/O)c1ccc(N)cc1 (gas phase, atoms numbered as in the SMILES, hydrogens last, ±0.004 eV)

conformer	shape	relative energy (eV)
1	C1-S2-C4-C5 -83°; S2-C4-C5-O6 66°; C4-C5-C7-C8 22°; C7-C8-O9-H23 -167°; C7-C8-C10-C11 -125°	0.000
2	C1-S2-C4-C5 72°; S2-C4-C5-O6 -79°; C4-C5-C7-C8 -156°; C7-C8-O9-H23 -166°; C7-C8-C10-C11 -135°	0.029
3	C1-S2-C4-C5 59°; S2-C4-C5-O6 -93°; C4-C5-C7-C8 172°; C7-C8-O9-H23 -170°; C7-C8-C10-C11 -132°	0.069
4	C1-S2-C4-C5 54°; S2-C4-C5-O6 -99°; C4-C5-C7-C8 165°; C7-C8-O9-H23 -170°; C7-C8-C10-C11 -133°	0.074
5	C1-S2-C4-C5 -65°; S2-C4-C5-O6 -14°; C4-C5-C7-C8 9°; C7-C8-O9-H23 -171°; C7-C8-C10-C11 -119°	0.096